Molecules relaxed and distorted, computed positions (Å). Atoms in the order of the SMILES, hydrogens last

OB(O)/N=C\C=C\[C@H]1CO1

Relaxed:
Positions:
O1 2.888 -2.084 1.654
B2 2.709 -1.341 0.518
O3 2.783 -1.962 -0.693
N4 2.525 0.087 0.587
C5 1.477 0.746 0.307
C6 0.193 0.188 -0.118
C7 -0.873 0.968 -0.337
C8 -2.185 0.452 -0.747
C9 -3.418 1.132 -0.337
O10 -2.920 1.277 -1.662
H11 2.874 -1.542 2.443
H12 3.023 -2.886 -0.597
H13 1.504 1.836 0.384
H14 0.131 -0.886 -0.257
H15 -0.796 2.043 -0.213
H16 -2.236 -0.608 -0.966
H17 -3.347 2.020 0.278
H18 -4.331 0.557 -0.247

215.7 kcal/mol higher:
Positions:
O1 2.933 -2.174 1.544
B2 2.711 -1.274 0.465
O3 2.799 -2.139 -0.495
N4 2.491 -0.157 0.574
C5 1.699 0.716 0.313
C6 0.215 0.302 -0.128
C7 -0.994 0.889 -0.453
C8 -2.128 0.543 -0.637
C9 -3.322 1.181 -0.291
O10 -3.080 1.401 -1.557
H11 2.812 -1.438 2.354
H12 3.116 -3.027 -0.659
H13 1.457 1.773 0.421
H14 0.047 -0.914 -0.341
H15 -0.735 2.102 -0.255
H16 -2.256 -0.611 -0.941
H17 -3.468 1.988 0.280
H18 -4.232 0.534 -0.425

O=CC(C=O)COc1ccccc1

Relaxed:
Positions:
O1 -1.055 -2.038 -3.627
C2 -1.079 -1.402 -2.605
C3 -0.556 0.021 -2.511
C4 -1.442 0.907 -3.364
O5 -1.977 1.901 -2.945
C6 -0.477 0.506 -1.085
O7 0.441 -0.354 -0.434
C8 0.637 -0.160 0.905
C9 1.538 -1.033 1.513
C10 1.801 -0.918 2.867
C11 1.171 0.066 3.628
C12 0.278 0.931 3.015
C13 0.003 0.828 1.650
H14 -1.518 -1.813 -1.680
H15 0.433 0.014 -2.976
H16 -1.575 0.568 -4.404
H17 -1.461 0.449 -0.611
H18 -0.144 1.544 -1.043
H19 2.016 -1.790 0.907
H20 2.499 -1.599 3.332
H21 1.376 0.153 4.684
H22 -0.216 1.699 3.592
H23 -0.693 1.515 1.195

220.0 kcal/mol higher:
Positions:
O1 -1.118 -2.107 -3.487
C2 -1.216 -1.497 -2.626
C3 -0.529 0.206 -2.490
C4 -1.371 0.790 -3.343
O5 -1.958 1.913 -2.991
C6 -0.655 0.523 -1.097
O7 0.284 -0.169 -0.466
C8 0.732 -0.086 0.933
C9 1.705 -1.038 1.350
C10 1.758 -0.995 2.786
C11 1.138 -0.035 3.673
C12 0.247 1.041 3.073
C13 0.111 0.900 1.540
H14 -1.433 -1.960 -1.748
H15 0.205 -0.100 -3.013
H16 -1.603 0.529 -4.391
H17 -1.534 0.526 -0.615
H18 -0.289 1.490 -1.226
H19 2.062 -1.820 1.017
H20 2.470 -1.624 3.204
H21 1.422 0.111 4.704
H22 -0.174 1.590 3.493
H23 -0.615 1.486 1.091

C#CC[C@H]1CC[C@H](C#C)C1=O

Relaxed:
Positions:
C1 1.141 2.747 -1.704
C2 0.775 2.499 -0.582
C3 0.316 2.160 0.764
C4 -0.261 0.748 0.840
C5 -1.393 0.404 -0.126
C6 -1.315 -1.120 -0.256
C7 0.193 -1.393 -0.339
C8 0.614 -2.745 -0.015
C9 0.943 -3.867 0.277
C10 0.801 -0.316 0.574
O11 1.923 -0.303 1.004
H12 1.478 2.983 -2.682
H13 -0.435 2.884 1.083
H14 1.157 2.230 1.454
H15 -0.596 0.571 1.867
H16 -1.200 0.870 -1.094
H17 -2.364 0.746 0.226
H18 -1.715 -1.603 0.637
H19 -1.852 -1.508 -1.117
H20 0.543 -1.132 -1.345
H21 1.244 -4.852 0.533

73.4 kcal/mol higher:
Positions:
C1 1.244 2.742 -1.689
C2 0.929 2.493 -0.563
C3 0.322 2.140 0.778
C4 -0.302 0.614 0.938
C5 -1.516 0.421 -0.133
C6 -1.288 -1.184 -0.304
C7 0.210 -1.441 -0.340
C8 0.662 -2.725 0.037
C9 0.974 -3.874 0.254
C10 0.738 -0.315 0.616
O11 1.930 -0.327 1.006
H12 1.521 3.043 -2.577
H13 -0.340 2.921 1.065
H14 1.226 2.296 1.536
H15 -0.578 0.558 1.821
H16 -1.206 0.965 -1.189
H17 -2.317 0.656 0.325
H18 -1.791 -1.603 0.717
H19 -2.030 -1.548 -1.081
H20 0.582 -1.088 -1.391
H21 1.142 -4.845 0.460

O=N[C@H](CBr)c1ccc(F)cc1

Relaxed:
Positions:
O1 2.812 -1.009 -1.404
N2 2.137 -0.028 -1.239
C3 0.660 -0.292 -1.383
C4 0.092 0.767 -2.305
Br5 0.810 0.588 -4.101
C6 0.065 -0.195 -0.005
C7 -0.606 -1.289 0.541
C8 -1.165 -1.219 1.811
C9 -1.031 -0.044 2.526
F10 -1.569 0.032 3.752
C11 -0.360 1.057 2.023
C12 0.189 0.973 0.750
H13 0.529 -1.293 -1.796
H14 -0.984 0.670 -2.387
H15 0.355 1.765 -1.970
H16 -0.693 -2.202 -0.031
H17 -1.692 -2.055 2.246
H18 -0.271 1.951 2.621
H19 0.727 1.821 0.350

4.9 kcal/mol higher:
Positions:
O1 2.822 -1.022 -1.418
N2 2.102 -0.042 -1.205
C3 0.642 -0.274 -1.371
C4 0.071 0.764 -2.298
Br5 0.803 0.577 -4.104
C6 0.059 -0.162 -0.016
C7 -0.625 -1.273 0.540
C8 -1.197 -1.214 1.799
C9 -1.065 -0.049 2.535
F10 -1.554 0.048 3.761
C11 -0.374 1.065 2.021
C12 0.206 0.978 0.769
H13 0.544 -1.278 -1.842
H14 -1.040 0.657 -2.374
H15 0.355 1.787 -2.002
H16 -0.697 -2.177 -0.092
H17 -1.684 -2.047 2.244
H18 -0.265 1.919 2.624
H19 0.733 1.831 0.338